Bond dissociation enthalpy by substituent, calculated (gas phase, 298.15 K, ±0.02 eV)

substituent	molecule	product	bond dissociation enthalpy (eV)
bromo	CCC1CCN(Br)CC1	CCC1[CH]CN(Br)CC1 + [H]	4.353
aminomethyl	CCC1CCN(CN)CC1	CCC1[CH]CN(CN)CC1 + [H]	4.355
ethynyl	C#CN1CCC(CC)CC1	C#CN1C[CH]C(CC)CC1 + [H]	4.362
acetyl	CCC1CCN(C(C)=O)CC1	CCC1[CH]CN(C(C)=O)CC1 + [H]	4.363
cyano	CCC1CCN(C#N)CC1	CCC1[CH]CN(C#N)CC1 + [H]	4.370

substituent	molecule	product	bond dissociation enthalpy (eV)
acetyl	CC(=O)C(O)C(=O)OCS	CC(=O)C(O)[C]=O + [O]CS	4.275
acetoxy	CC(=O)OC(O)C(=O)OCS	CC(=O)OC(O)[C]=O + [O]CS	4.310
hydroxy	O=C(OCS)C(O)O	O=[C]C(O)O + [O]CS	4.353
isopropyl	CC(C)C(O)C(=O)OCS	CC(C)C(O)[C]=O + [O]CS	4.385
cyano	N#CC(O)C(=O)OCS	N#CC(O)[C]=O + [O]CS	4.415

substituent	molecule	product	bond dissociation enthalpy (eV)
methylsulfonyl	C=C(C)C(CN)CS(C)(=O)=O	C=C(C)[CH]CS(C)(=O)=O + [CH2]N	2.934
methoxycarbonyl	C=C(C)C(CN)CC(=O)OC	C=C(C)[CH]CC(=O)OC + [CH2]N	2.980
vinyl	C=CCC(CN)C(=C)C	C=CC[CH]C(=C)C + [CH2]N	3.013
phenoxy	C=C(C)C(CN)COc1ccccc1	C=C(C)[CH]COc1ccccc1 + [CH2]N	3.027
acetamido	C=C(C)C(CN)CNC(C)=O	C=C(C)[CH]CNC(C)=O + [CH2]N	3.082